Bonds broken and formed, calculated (gas phase, 298.15 K, bond dissociation enthalpies in kcal/mol, machine-learned potential, ±0.5 kcal/mol)

C#CCCC(C)=O + hydrogen chloride (Cl) → CC(=O)CCCl + acetylene (C#C); broken C-C in C#CCCC(C)=O 125.2, Cl-H in hydrogen chloride (Cl) 103.0; formed C-Cl in CC(=O)CCCl 84.4, C-H in acetylene (C#C) 133.2; ΔH 228.2 - 217.6 = 10.6 kcal/mol

C#CCCCBr + ammonia (N) → aminoacetylene (C#CN) + CCCBr; broken C-C in C#CCCCBr 125.8, N-H in ammonia (N) 107.2; formed C-N in aminoacetylene (C#CN) 120.8, C-H in CCCBr 101.8; ΔH 233.0 - 222.6 = 10.4 kcal/mol

C#CCCCC=C + hydrogen bromide (Br) → C#CCBr + 1-butene (C=CCC); broken C-C in C#CCCCC=C 79.2, Br-H in hydrogen bromide (Br) 87.2; formed C-Br in C#CCBr 56.5, C-H in 1-butene (C=CCC) 101.6; ΔH 166.4 - 158.1 = 8.3 kcal/mol

C#CCCCCC#C + water (O) → C#CCCCO + propyne (C#CC); broken C-C in C#CCCCCC#C 79.0, O-H in water (O) 118.6; formed C-O in C#CCCCO 94.7, C-H in propyne (C#CC) 91.5; ΔH 197.6 - 186.2 = 11.4 kcal/mol

C#CCCCCC(=O)O + methane (C) → CCCCC(=O)O + propyne (C#CC); broken C-C in C#CCCCCC(=O)O 79.0, C-H in methane (C) 104.7; formed C-C in CCCCC(=O)O 89.6, C-H in propyne (C#CC) 91.5; ΔH 183.7 - 181.1 = 2.6 kcal/mol

C#CCCCCC=C + hydrogen sulfide (S) → C#CCCCCS + ethylene (C=C); broken C-C in C#CCCCCC=C 100.3, S-H in hydrogen sulfide (S) 90.9; formed C-S in C#CCCCCS 74.8, C-H in ethylene (C=C) 110.5; ΔH 191.2 - 185.3 = 5.9 kcal/mol